Computed deprotonation enthalpies of C=CN1CCC(C(=O)OC)CC1 (gas phase, 298.15 K, ±2 kJ/mol)

| ion formed | atom | deprotonation enthalpy (kJ/mol) |
| --- | --- | --- |
| C=CN1CC[C-](C(=O)OC)CC1 | C | 1533.1 |